# Vibrations, computed (isolated molecules, harmonic)

## C#CC/C=C/OCC(=C)P(C)C, C10H15OP

Vibrational wavenumbers, cm⁻¹: 30, 43, 59, 85, 110, 142, 171, 177, 200, 217, 220, 252, 282, 312, 316, 332, 375, 407, 521, 558, 633, 644, 655, 691, 711, 725, 749, 783, 831, 888, 888, 925, 957, 963, 970, 974, 986, 1015, 1039, 1074, 1224, 1239, 1242, 1281, 1309, 1311, 1326, 1344, 1380, 1396, 1450, 1464, 1473, 1480, 1483, 1486, 1514, 1660, 1713, 2179, 3000, 3032, 3032, 3038, 3045, 3061, 3122, 3124, 3124, 3129, 3145, 3201, 3210, 3221, 3464
Zero-point energy: 6.064 eV
Entropy at 298.15 K (vibrations below 60 cm^-1 counted as 60): 510.7 J/(mol K)
Rotational constants (GHz): 1.571, 0.339, 0.314

## C#CC/C=C\OCC(=C)P(C)C, C10H15OP

Vibrational wavenumbers, cm⁻¹: 25, 32, 38, 63, 92, 148, 166, 178, 194, 209, 222, 261, 282, 320, 357, 382, 394, 408, 555, 560, 617, 642, 647, 670, 696, 725, 744, 751, 826, 885, 921, 923, 931, 935, 964, 965, 970, 982, 1036, 1094, 1138, 1224, 1250, 1276, 1311, 1313, 1326, 1328, 1385, 1432, 1447, 1462, 1470, 1477, 1480, 1483, 1506, 1654, 1726, 2175, 3019, 3030, 3041, 3041, 3097, 3109, 3121, 3124, 3124, 3125, 3146, 3166, 3208, 3218, 3464
Zero-point energy: 6.057 eV
Entropy at 298.15 K (vibrations below 60 cm^-1 counted as 60): 511.3 J/(mol K)
Rotational constants (GHz): 1.148, 0.504, 0.421

## C=C[C@H](S)OC/C=C/OC(C)=O, C8H12O3S

Vibrational wavenumbers, cm⁻¹: 13, 20, 42, 74, 93, 98, 112, 153, 190, 219, 249, 275, 322, 339, 345, 396, 477, 504, 558, 600, 652, 668, 819, 844, 889, 921, 939, 954, 968, 977, 1015, 1020, 1049, 1072, 1100, 1145, 1161, 1165, 1258, 1264, 1287, 1304, 1312, 1345, 1356, 1405, 1412, 1461, 1480, 1487, 1502, 1683, 1726, 1819, 2710, 3032, 3049, 3068, 3112, 3141, 3143, 3174, 3187, 3188, 3216, 3238
Zero-point energy: 5.133 eV
Entropy at 298.15 K (vibrations below 60 cm^-1 counted as 60): 507.1 J/(mol K)
Rotational constants (GHz): 1.382, 0.336, 0.318

## C=C[C@H](S)OC/C=C\OC(C)=O, C8H12O3S

Vibrational wavenumbers, cm⁻¹: 25, 28, 45, 78, 83, 103, 125, 162, 230, 248, 271, 290, 323, 398, 408, 421, 514, 583, 596, 600, 619, 654, 715, 790, 900, 922, 954, 957, 967, 992, 998, 1015, 1020, 1072, 1074, 1097, 1122, 1162, 1251, 1254, 1301, 1309, 1321, 1355, 1377, 1410, 1424, 1447, 1478, 1485, 1510, 1693, 1713, 1824, 2696, 3015, 3065, 3065, 3128, 3139, 3155, 3171, 3186, 3197, 3235, 3250
Zero-point energy: 5.147 eV
Entropy at 298.15 K (vibrations below 60 cm^-1 counted as 60): 497.6 J/(mol K)
Rotational constants (GHz): 1.182, 0.481, 0.407

## CC(=O)/N=C\N, C3H6N2O

Vibrational wavenumbers, cm⁻¹: 81, 104, 286, 311, 400, 449, 505, 624, 719, 796, 885, 1004, 1028, 1077, 1101, 1257, 1333, 1400, 1438, 1473, 1482, 1534, 1664, 1706, 3058, 3130, 3149, 3172, 3504, 3721
Zero-point energy: 2.628 eV
Entropy at 298.15 K (vibrations below 60 cm^-1 counted as 60): 332.9 J/(mol K)
Rotational constants (GHz): 8.642, 2.727, 2.100